## Deprotonation enthalpies of O=C(O)C=CCC(F)(F)F, calculated (gas phase, 298.15 K, ±0.5 kcal/mol)

ion formed: atom | deprotonation enthalpy (kcal/mol)
O=C([O-])C=CCC(F)(F)F: O | 336.7